Isomers, computed (gas phase, 298.15 K, ±0.3 kcal/mol)

C8H12N2O:

isomer: enthalpy above the lowest of these (kcal/mol)
- C=C[C@@H](CC#N)N/C=C\CO: 0.3
- C=C[C@@H](CC#N)N/C=C/CO: 0.0

C11H12ClN6O2PS:

- C#Cc1noc(C(=O)Cc2[nH]nnc2[P@@](C)[C@](N)(Cl)SC)n1: 1.6
- C#Cc1noc(C(=O)Cc2[nH]nnc2[P@@](C)[C@@](N)(Cl)SC)n1: 0.0

C7H9N5O4:

- OC/C(=N\[C@@]1(/C=N\O)CCO1)c1nnon1: 2.8
- OC/C(=N/[C@@]1(/C=N\O)CCO1)c1nnon1: 1.3
- OC/C(=N\[C@@]1(/C=N/O)CCO1)c1nnon1: 0.3
- OC/C(=N/[C@@]1(/C=N/O)CCO1)c1nnon1: 0.0

C7H13NO2S:

- C=C[C@@H](N/C=C/C)S(C)(=O)=O: 0.6
- C=C[C@@H](N/C=C\C)S(C)(=O)=O: 0.0

C3H7BO:

- BC[C@@H]1CO1: 64.5
- CB[C@@H]1CO1: 53.6
- C=CBCO: 45.1
- BCC(C)=O: 34.1
- CBC(C)=O: 31.0
- C=CCBO: 0.0

C16H17NO:

- C=CC/C=C\CO[C@@H](C=C)c1ccc(C#N)cc1: 1.5
- C=CC/C=C/CO[C@@H](C=C)c1ccc(C#N)cc1: 0.0